# Enthalpies of homolysis (computed, gas phase, 298.15 K, some bonds left out, ±0.5 kcal/mol)

## O=C(C=C(O)Br)CC1CC1

bond  radicals formed                               enthalpy of homolysis (kcal/mol)
C-O   O=C(C=[C]Br)CC1CC1 + [OH] (hydroxyl radical)  117.7
C-H   O=C([C]=C(O)Br)CC1CC1 + [H] (hydrogen atom)   117.6
C-H   O=C(C=C(O)Br)CC1[CH]C1 + [H] (hydrogen atom)  108.9
C-C   O=[C]CC1CC1 + [CH]=C(O)Br                     108.4
C-H   O=C(C=C(O)Br)C[C]1CC1 + [H] (hydrogen atom)   106.5
C-C   [CH2]C(=O)C=C(O)Br + [CH]1CC1                 92.1
O-H   [O]C(Br)=CC(=O)CC1CC1 + [H] (hydrogen atom)   87.9
C-H   O=C([CH]C1CC1)C=C(O)Br + [H] (hydrogen atom)  86.5
C-C   O=[C]C=C(O)Br + [CH2]C1CC1                    86.4

## CC(=O)c1cncc(CN)c1

bond  radicals formed                                enthalpy of homolysis (kcal/mol)
C-H   CC(=O)c1[c]c(CN)cnc1 + [H] (hydrogen atom)     111.8
C-H   CC(=O)c1cn[c]c(CN)c1 + [H] (hydrogen atom)     107.0
C-H   CC(=O)c1[c]ncc(CN)c1 + [H] (hydrogen atom)     106.3
N-H   CC(=O)c1cncc(C[NH])c1 + [H] (hydrogen atom)    100.3
C-C   C[C]=O (acetyl radical) + NCc1c[c]cnc1         97.4
C-H   [CH2]C(=O)c1cncc(CN)c1 + [H] (hydrogen atom)   96.6
C-C   CC(=O)c1c[c]cnc1 + [CH2]N                      95.9
C-C   [CH3] (methyl radical) + NCc1cncc([C]=O)c1     85.3
C-H   CC(=O)c1cncc([CH]N)c1 + [H] (hydrogen atom)    79.1
C-N   [CH2]c1cncc(C(C)=O)c1 + [NH2] (amino radical)  73.6

## O=C(O)COC[N+](=O)[O-]

bond  radicals formed                                 enthalpy of homolysis (kcal/mol)
O-H   [O]C(=O)COC[N+](=O)[O-] + [H] (hydrogen atom)   112.1
C-O   O=[C]COC[N+](=O)[O-] + [OH] (hydroxyl radical)  109.3
C-H   O=C(O)CO[CH][N+](=O)[O-] + [H] (hydrogen atom)  94.1
C-H   O=C(O)[CH]OC[N+](=O)[O-] + [H] (hydrogen atom)  90.6
C-C   O=[C]O + [CH2]OC[N+](=O)[O-]                    89.5
C-O   [O]CC(=O)O + [CH2][N+](=O)[O-]                  87.6
C-O   [CH2]C(=O)O + [O]C[N+](=O)[O-]                  80.9
C-N   [CH2]OCC(=O)O + O=[N+][O-]                      59.8